Calculated geometry and vibrations (gas phase, Å, at the energy minimum)

**O=C[C@H]1C[C@H]2CC[C@H](C(=O)O)[C@]2(COCCO)C1, C13H20O5**

Harmonic vibrations (cm^-1): 32, 54, 64, 82, 86, 95, 121, 128, 149, 172, 194, 221, 260, 268, 288, 334, 355, 376, 393, 415, 432, 502, 523, 538, 580, 584, 623, 637, 651, 697, 768, 802, 814, 838, 877, 885, 904, 909, 920, 938, 940, 998, 1016, 1028, 1050, 1059, 1082, 1089, 1108, 1117, 1130, 1148, 1160, 1168, 1174, 1180, 1196, 1211, 1232, 1246, 1252, 1266, 1288, 1292, 1299, 1308, 1310, 1333, 1339, 1341, 1363, 1373, 1393, 1411, 1421, 1426, 1435, 1440, 1453, 1487, 1495, 1497, 1500, 1505, 1515, 1530, 1768, 1805, 2919, 2974, 2986, 3001, 3007, 3011, 3032, 3043, 3057, 3065, 3066, 3072, 3083, 3094, 3107, 3115, 3120, 3127, 3750, 3763
Zero-point energy: 204.5 kcal/mol
Entropy at 298.15 K (vibrations below 60 cm^-1 counted as 60): 560.3 J/(mol K)
Rotational constants (GHz): 0.735, 0.274, 0.260

38
O=C[C@H]1C[C@H]2CC[C@H](C(=O)O)[C@]2(COCCO)C1 C13H20O5
C 0.9255 -0.7908 -1.0858
C -0.1713 0.2486 -0.8398
H 1.6770 0.8228 4.5611
C 1.5970 0.2572 3.6332
H 0.9693 -0.6188 3.8305
H 0.8734 -2.6544 1.8720
H 0.9547 0.7815 -4.5975
C -2.5613 0.3262 -0.5627
C 0.4848 -1.9972 -0.2045
H 0.5640 -2.9229 -0.7824
H -0.6818 1.7489 0.6503
C 0.1645 1.1036 0.3825
C -0.6597 1.2730 -1.9006
H 0.9425 -1.0889 -2.1339
C -2.1857 1.4083 -1.6105
H -2.7378 1.2384 -2.5327
O 0.8293 1.1836 -3.7283
H 0.0310 1.6049 3.0274
C -0.3751 0.7652 -3.2861
O 0.5451 0.3229 1.4935
H -1.6014 -2.6642 0.0879
H -1.5198 -1.0892 -1.7152
O -1.0839 0.0418 -3.9389
H -0.1356 2.2221 -1.7921
C -0.9977 -1.7673 0.2142
H 2.8715 -0.7484 2.5520
C 1.3723 -2.2095 0.9908
O 2.9076 -0.1113 3.2752
H 1.6175 1.9055 2.2752
H -2.4213 2.4125 -1.2634
H -2.5996 0.7395 0.4460
H -3.5320 -0.1169 -0.7755
C 0.9207 1.1259 2.6001
C -1.4095 -0.6441 -0.7185
O 2.5534 -1.9526 1.0286
H 0.9993 1.7593 0.1021
H 1.9247 -0.4563 -0.8118
H -1.0516 -1.4587 1.2576

**O=C[C@H]1C[C@H]2CC[C@H](C(=O)O)[C@@]2(COCCO)C1, C13H20O5**

Harmonic vibrations (cm^-1): 49, 54, 80, 99, 116, 129, 143, 159, 175, 209, 221, 232, 262, 268, 300, 323, 338, 369, 406, 420, 427, 485, 545, 576, 617, 632, 645, 678, 690, 728, 758, 814, 846, 856, 871, 887, 895, 903, 918, 930, 947, 995, 1011, 1020, 1030, 1054, 1073, 1077, 1097, 1119, 1122, 1126, 1151, 1160, 1175, 1187, 1197, 1228, 1248, 1253, 1269, 1272, 1279, 1282, 1294, 1315, 1318, 1340, 1344, 1347, 1363, 1369, 1388, 1396, 1411, 1421, 1425, 1442, 1449, 1487, 1491, 1498, 1501, 1502, 1510, 1521, 1774, 1781, 2915, 2978, 2991, 3017, 3028, 3032, 3036, 3047, 3049, 3051, 3061, 3074, 3076, 3098, 3103, 3106, 3115, 3124, 3620, 3697
Zero-point energy: 204.9 kcal/mol
Entropy at 298.15 K (vibrations below 60 cm^-1 counted as 60): 543.3 J/(mol K)
Rotational constants (GHz): 0.836, 0.264, 0.242

38
O=C[C@H]1C[C@H]2CC[C@H](C(=O)O)[C@@]2(COCCO)C1 C13H20O5
C 0.9441 -0.9094 0.2413
H -2.4268 -2.7901 0.6849
H -0.0229 0.9789 1.6444
O -0.0444 -1.4987 1.0592
H 2.6464 1.6053 0.6384
O -2.6423 -1.2066 -0.4338
H -2.7124 1.1747 -1.5434
H 1.2580 -1.6202 -0.5301
H -0.8066 -4.5027 2.2179
H -1.9173 2.6470 0.5432
H -2.2418 0.9361 0.8378
H 0.9919 -2.8736 2.2108
C 1.5370 1.0549 -1.1469
C -0.8222 0.0848 -1.3719
H 1.1663 1.5860 -2.0252
H -1.4689 -2.9332 2.6903
C 2.0545 2.0820 -0.1510
H 0.2940 3.3141 -0.2430
C 2.8910 3.1772 -0.7437
O -1.9732 -3.6359 0.8070
H -0.4519 -0.0421 -2.3900
O -0.9906 -2.2694 -1.5109
O 3.1057 3.3114 -1.9247
H -1.2592 2.1479 -1.7794
H 1.8260 -0.6475 0.8407
H -1.4147 -3.0316 -1.0782
C -1.6041 1.6323 0.2968
C -1.0356 -3.4986 1.8628
H 0.9095 3.1615 1.4021
C 0.7565 2.6227 0.4680
C -1.6922 1.3304 -1.1993
H 2.3040 0.3609 -1.4932
C 0.3844 0.3418 -0.4131
C 0.2438 -2.8370 1.4099
H 0.6410 -3.3722 0.5407
H 3.2997 3.9056 -0.0186
C -1.5936 -1.1682 -1.0374
C -0.1333 1.3813 0.6378

**O=C[C@H]1C[C@H]2CC[C@@H](CO)[C@@H](Cl)[C@@]2(OCS)[C@@H]1Br, C12H18BrClO3S**

Harmonic vibrations (cm^-1): 55, 57, 86, 89, 91, 104, 125, 138, 159, 167, 179, 211, 221, 230, 231, 256, 277, 301, 311, 339, 358, 385, 413, 463, 498, 516, 535, 552, 581, 654, 697, 709, 719, 744, 792, 830, 846, 863, 891, 923, 935, 966, 985, 1004, 1032, 1046, 1050, 1063, 1086, 1086, 1103, 1120, 1131, 1136, 1154, 1184, 1191, 1200, 1219, 1229, 1259, 1274, 1280, 1294, 1302, 1304, 1321, 1328, 1329, 1353, 1366, 1373, 1383, 1397, 1400, 1407, 1414, 1455, 1492, 1497, 1501, 1512, 1526, 1779, 2713, 2920, 3017, 3024, 3033, 3041, 3045, 3049, 3050, 3068, 3078, 3079, 3089, 3125, 3127, 3144, 3152, 3865
Zero-point energy: 182.5 kcal/mol
Entropy at 298.15 K (vibrations below 60 cm^-1 counted as 60): 586.7 J/(mol K)
Rotational constants (GHz): 0.352, 0.264, 0.202

36
O=C[C@H]1C[C@H]2CC[C@@H](CO)[C@@H](Cl)[C@@]2(OCS)[C@@H]1Br C12H18BrClO3S
O -2.4548 -0.6174 -3.4334
H -2.9160 -1.9467 -0.9600
Br -3.0975 -1.2423 1.5768
C -2.7198 -0.3769 -2.2830
H 0.6415 1.3432 2.5436
Cl -0.3597 1.3840 -1.6413
H 1.8015 -0.3843 -1.8337
H -0.3015 -1.2786 -2.1996
H 2.2122 2.2209 -1.4262
C -0.0322 -1.6566 -0.0670
H 1.7328 -2.6450 -0.7770
H -0.0871 0.2982 3.7717
C -2.0467 -0.3502 0.1849
H -2.4739 0.6465 0.1238
H -3.4428 0.4178 -2.0211
O -0.2591 -0.4366 1.9408
C 1.4835 -1.7623 -0.1857
H 1.9052 -1.9156 0.8102
H -0.0723 1.7727 0.5995
H 1.9696 0.5125 1.0643
C 2.1125 -0.5139 -0.7946
C -2.1684 -1.1660 -1.1181
S -1.6255 1.8394 2.7653
H -0.3853 -2.4286 0.6220
H -2.5131 0.9877 3.2884
O 2.0505 2.9997 0.4970
C 0.1963 0.9079 0.0039
H 3.5253 1.7810 -0.3166
C -0.2120 0.7022 2.7728
C -0.5324 -0.3384 0.5479
H -0.8819 -2.8468 -1.6736
H 2.3878 3.8344 0.1706
C 1.7094 0.7083 0.0183
C -0.7953 -1.8023 -1.3827
C 2.4497 1.9626 -0.3918
H 3.1995 -0.6104 -0.7962